One bond to hydrogen stretched or pressed: calculated positions (Å) and forces (eV/Å, ±0.009); atoms in the order of the SMILES, hydrogens last

molecule,bond,relaxed length (Å),length (Å),"force on H, away from its neighbour (eV/Å)",energy above the relaxed shape (eV)
N#C[C@@H](Br)C[C@H]1CO1,C5–H11,1.092,1.420,-4.428,0.983

# N#C[C@@H](Br)C[C@H]1CO1

Positions:
N1 0.419 -2.717 2.536
C2 0.049 -2.136 1.607
C3 -0.377 -1.360 0.449
Br4 -2.308 -1.563 0.251
C5 0.015 0.107 0.582
C6 -0.284 0.869 -0.673
C7 0.686 1.807 -1.230
O8 0.524 0.501 -1.794
H9 0.051 -1.787 -0.454
H10 -0.500 0.547 1.437
H11 1.412 0.152 0.834
H12 -1.331 1.008 -0.915
H13 0.345 2.618 -1.858
H14 1.624 1.964 -0.712

Forces:
N1 -0.011 -0.002 -0.015
C2 -0.008 0.004 0.003
C3 0.399 0.044 0.059
Br4 -0.023 0.048 0.007
C5 3.414 0.075 0.597
C6 0.431 -0.033 0.048
C7 0.019 0.003 -0.035
O8 -0.054 0.026 -0.016
H9 -0.009 0.006 0.005
H10 0.265 0.014 0.073
H11 -4.355 -0.172 -0.780
H12 -0.022 -0.016 0.055
H13 -0.017 0.008 -0.020
H14 -0.029 -0.007 0.017